Bond strengths (computed, gas phase, 298.15 K, machine-learned potential, ±2 kJ/mol)

C#CCNS(=O)(=O)CCC

{"bond": "C-H", "radicals_formed": "[C]#CCNS(=O)(=O)CCC + hydrogen atom ([H])", "bond_dissociation_enthalpy_kj_per_mol": 558.7}
{"bond": "C-C", "radicals_formed": "[C]#C + [CH2]NS(=O)(=O)CCC", "bond_dissociation_enthalpy_kj_per_mol": 496.1}
{"bond": "C-H", "radicals_formed": "C#CCNS(=O)(=O)CC[CH2] + hydrogen atom ([H])", "bond_dissociation_enthalpy_kj_per_mol": 426.5}
{"bond": "N-H", "radicals_formed": "C#CC[N]S(=O)(=O)CCC + hydrogen atom ([H])", "bond_dissociation_enthalpy_kj_per_mol": 425.8}
{"bond": "C-H", "radicals_formed": "C#CCNS(=O)(=O)[CH]CC + hydrogen atom ([H])", "bond_dissociation_enthalpy_kj_per_mol": 418.7}
{"bond": "C-H", "radicals_formed": "C#CCNS(=O)(=O)C[CH]C + hydrogen atom ([H])", "bond_dissociation_enthalpy_kj_per_mol": 412.8}
{"bond": "C-C", "radicals_formed": "C#CCNS([CH2])(=O)=O + ethyl radical ([CH2]C)", "bond_dissociation_enthalpy_kj_per_mol": 385.9}
{"bond": "C-C", "radicals_formed": "C#CCNS(=O)(=O)C[CH2] + methyl radical ([CH3])", "bond_dissociation_enthalpy_kj_per_mol": 373.5}
{"bond": "C-H", "radicals_formed": "C#C[CH]NS(=O)(=O)CCC + hydrogen atom ([H])", "bond_dissociation_enthalpy_kj_per_mol": 353.3}
{"bond": "C-S", "radicals_formed": "C#CCN[S](=O)=O + [CH2]CC", "bond_dissociation_enthalpy_kj_per_mol": 316.5}
{"bond": "C-N", "radicals_formed": "C#C[CH2] + CCCS([NH])(=O)=O", "bond_dissociation_enthalpy_kj_per_mol": 315.5}
{"bond": "N-S", "radicals_formed": "C#CC[NH] + CCC[S](=O)=O", "bond_dissociation_enthalpy_kj_per_mol": 313.3}

C#CCNS(=O)(=O)CCO

{"bond": "C-H", "radicals_formed": "[C]#CCNS(=O)(=O)CCO + hydrogen atom ([H])", "bond_dissociation_enthalpy_kj_per_mol": 560.8}
{"bond": "C-C", "radicals_formed": "[C]#C + [CH2]NS(=O)(=O)CCO", "bond_dissociation_enthalpy_kj_per_mol": 492.7}
{"bond": "O-H", "radicals_formed": "C#CCNS(=O)(=O)CC[O] + hydrogen atom ([H])", "bond_dissociation_enthalpy_kj_per_mol": 448.8}
{"bond": "C-H", "radicals_formed": "C#CCNS(=O)(=O)[CH]CO + hydrogen atom ([H])", "bond_dissociation_enthalpy_kj_per_mol": 427.0}
{"bond": "N-H", "radicals_formed": "C#CC[N]S(=O)(=O)CCO + hydrogen atom ([H])", "bond_dissociation_enthalpy_kj_per_mol": 424.2}
{"bond": "C-H", "radicals_formed": "C#CCNS(=O)(=O)C[CH]O + hydrogen atom ([H])", "bond_dissociation_enthalpy_kj_per_mol": 393.7}
{"bond": "C-O", "radicals_formed": "C#CCNS(=O)(=O)C[CH2] + hydroxyl radical ([OH])", "bond_dissociation_enthalpy_kj_per_mol": 392.2}
{"bond": "C-C", "radicals_formed": "C#CCNS([CH2])(=O)=O + [CH2]O", "bond_dissociation_enthalpy_kj_per_mol": 375.7}
{"bond": "C-H", "radicals_formed": "C#C[CH]NS(=O)(=O)CCO + hydrogen atom ([H])", "bond_dissociation_enthalpy_kj_per_mol": 349.6}
{"bond": "C-S", "radicals_formed": "C#CCN[S](=O)=O + [CH2]CO", "bond_dissociation_enthalpy_kj_per_mol": 317.0}
{"bond": "C-N", "radicals_formed": "C#C[CH2] + [NH]S(=O)(=O)CCO", "bond_dissociation_enthalpy_kj_per_mol": 312.3}
{"bond": "N-S", "radicals_formed": "C#CC[NH] + O=[S](=O)CCO", "bond_dissociation_enthalpy_kj_per_mol": 310.6}